# Electron affinities of radicals, calculated (isolated molecules, 298.15 K, ±0.5 kcal/mol)

radical	anion	electron affinity (kcal/mol)
Fc1nc([S])c[nH]1	Fc1nc([S-])c[nH]1	48.3
FC1=NC(S)=C[N]1	Fc1nc(S)c[n-]1	64.4
FC1=NC(Cl)=C[N]1	Fc1nc(Cl)c[n-]1	69.9
N#Cc1c[nH]c(C([NH])=O)n1	N#Cc1c[nH]c(C([NH-])=O)n1	85.0
N#CC1=C[N]C(CO)=N1	N#Cc1c[n-]c(CO)n1	85.9
N#CC1=C[N]C(Br)=N1	N#Cc1c[n-]c(Br)n1	88.7
N#CC1=C[N]C(C(N)=O)=N1	N#Cc1c[n-]c(C(N)=O)n1	93.1
N#CC1=C[N]C(C=O)=N1	N#Cc1c[n-]c(C=O)n1	96.4